Isomers of C7H15OP, calculated (gas phase, 298.15 K, ±0.8 kJ/mol)

| isomer | enthalpy above the lowest of these (kJ/mol) |
| --- | --- |
| C[C@H]1C[C@@H]1OCP(C)C | 0 |
| C[C@H]1C[C@H]1OCP(C)C | 1 |